**Proton affinities (computed, isolated molecules, 298.15 K, from a machine-learned potential, ±0.02 eV)**

**OOCc1ccc(F)cc1**

{"ion_formed": "O[OH+]Cc1ccc(F)cc1", "atom": "O", "proton_affinity_ev": 7.932}

**OCc1nccc(Cc2ccccc2)n1**

{"ion_formed": "OCc1nccc(Cc2ccccc2)[nH+]1", "atom": "N", "proton_affinity_ev": 9.900}
{"ion_formed": "OCc1nc(Cc2ccccc2)cc[nH+]1", "atom": "N", "proton_affinity_ev": 9.817}